Electron affinities of radicals, computed (isolated molecules, 298.15 K, from a machine-learned potential, ±0.02 eV):

radical,anion,electron affinity (eV)
[NH]Cc1ccc(C(N)=O)o1,[NH-]Cc1ccc(C(N)=O)o1,1.352
CN(C)C1[CH]C(=O)N(Br)C1,CN(C)C1[CH-]C(=O)N(Br)C1,2.253
COC(=O)CC=N[CH]S(C)(=O)=O,COC(=O)CC=N[CH-]S(C)(=O)=O,2.355
[CH2]S(=O)(=O)CN=CCC(=O)OC,[CH2-]S(=O)(=O)CN=CCC(=O)OC,2.375
CC(=O)C(=O)[CH]Cc1ccccc1,CC(=O)C(=O)[CH-]Cc1ccccc1,2.404
[CH2]C(=O)C(=O)CCc1ccccc1,[CH2-]C(=O)C(=O)CCc1ccccc1,2.471
[O]CC(CCCl)c1ccncc1,[O-]CC(CCCl)c1ccncc1,2.605
COC(=O)[CH]C=NCS(C)(=O)=O,COC(=O)[CH-]C=NCS(C)(=O)=O,2.887
[NH]C(=O)c1ccc(CN)o1,[NH-]C(=O)c1ccc(CN)o1,3.071
[O]C(=O)C(Cc1ccccc1)N=O,O=NC(Cc1ccccc1)C(=O)[O-],4.140